# Computed enthalpies of homolysis (gas phase, 298.15 K, some bonds left out, ±0.4 kcal/mol)

## CN(C)Cc1nnsn1

{"bond": "C-C", "radicals_formed": "[CH2]N(C)C + [c]1nnsn1", "enthalpy_of_homolysis_kcal_per_mol": 100.7}
{"bond": "C-H", "radicals_formed": "[CH2]N(C)Cc1nnsn1 + hydrogen atom, [H]", "enthalpy_of_homolysis_kcal_per_mol": 92.6}
{"bond": "C-N", "radicals_formed": "methyl radical, [CH3] + C[N]Cc1nnsn1", "enthalpy_of_homolysis_kcal_per_mol": 79.8}
{"bond": "C-H", "radicals_formed": "CN(C)[CH]c1nnsn1 + hydrogen atom, [H]", "enthalpy_of_homolysis_kcal_per_mol": 78.9}
{"bond": "C-N", "radicals_formed": "C[N]C + [CH2]c1nnsn1", "enthalpy_of_homolysis_kcal_per_mol": 69.1}

## CC#CCOO

{"bond": "C-C", "radicals_formed": "methyl radical, [CH3] + [C]#CCOO", "enthalpy_of_homolysis_kcal_per_mol": 126.2}
{"bond": "C-H", "radicals_formed": "[CH2]C#CCOO + hydrogen atom, [H]", "enthalpy_of_homolysis_kcal_per_mol": 91.4}
{"bond": "O-H", "radicals_formed": "CC#CCO[O] + hydrogen atom, [H]", "enthalpy_of_homolysis_kcal_per_mol": 86.7}
{"bond": "C-O", "radicals_formed": "[CH2]C#CC + [O]O", "enthalpy_of_homolysis_kcal_per_mol": 56.8}
{"bond": "O-O", "radicals_formed": "CC#CC[O] + hydroxyl radical, [OH]", "enthalpy_of_homolysis_kcal_per_mol": 45.3}

## C1CNC2CNCC2C1

{"bond": "C-H", "radicals_formed": "[CH]1CNC2CNCC2C1 + hydrogen atom, [H]", "enthalpy_of_homolysis_kcal_per_mol": 99.3}
{"bond": "C-H", "radicals_formed": "[CH]1CCNC2CNCC12 + hydrogen atom, [H]", "enthalpy_of_homolysis_kcal_per_mol": 97.2}
{"bond": "C-H", "radicals_formed": "C1CNC2CNC[C]2C1 + hydrogen atom, [H]", "enthalpy_of_homolysis_kcal_per_mol": 95.9}
{"bond": "N-H", "radicals_formed": "C1C[N]C2CNCC2C1 + hydrogen atom, [H]", "enthalpy_of_homolysis_kcal_per_mol": 95.8}
{"bond": "C-H", "radicals_formed": "[CH]1CCC2CNCC2N1 + hydrogen atom, [H]", "enthalpy_of_homolysis_kcal_per_mol": 93.4}
{"bond": "C-H", "radicals_formed": "C1CN[C]2CNCC2C1 + hydrogen atom, [H]", "enthalpy_of_homolysis_kcal_per_mol": 91.5}
{"bond": "C-H", "radicals_formed": "[CH]1NCC2CCCNC12 + hydrogen atom, [H]", "enthalpy_of_homolysis_kcal_per_mol": 91.2}
{"bond": "N-H", "radicals_formed": "C1CNC2C[N]CC2C1 + hydrogen atom, [H]", "enthalpy_of_homolysis_kcal_per_mol": 91.1}
{"bond": "C-H", "radicals_formed": "[CH]1NCC2NCCCC12 + hydrogen atom, [H]", "enthalpy_of_homolysis_kcal_per_mol": 90.0}

## C#CCC(O)CCl

{"bond": "C-H", "radicals_formed": "[C]#CCC(O)CCl + hydrogen atom, [H]", "enthalpy_of_homolysis_kcal_per_mol": 133.5}
{"bond": "C-C", "radicals_formed": "[C]#C + [CH2]C(O)CCl", "enthalpy_of_homolysis_kcal_per_mol": 126.1}
{"bond": "O-H", "radicals_formed": "C#CCC([O])CCl + hydrogen atom, [H]", "enthalpy_of_homolysis_kcal_per_mol": 109.1}
{"bond": "C-H", "radicals_formed": "C#CCC(O)[CH]Cl + hydrogen atom, [H]", "enthalpy_of_homolysis_kcal_per_mol": 99.8}
{"bond": "C-O", "radicals_formed": "C#CC[CH]CCl + hydroxyl radical, [OH]", "enthalpy_of_homolysis_kcal_per_mol": 96.5}
{"bond": "C-H", "radicals_formed": "C#CC[C](O)CCl + hydrogen atom, [H]", "enthalpy_of_homolysis_kcal_per_mol": 94.1}
{"bond": "C-H", "radicals_formed": "C#C[CH]C(O)CCl + hydrogen atom, [H]", "enthalpy_of_homolysis_kcal_per_mol": 90.4}
{"bond": "C-C", "radicals_formed": "C#CC[CH]O + [CH2]Cl", "enthalpy_of_homolysis_kcal_per_mol": 86.8}
{"bond": "C-Cl", "radicals_formed": "C#CCC([CH2])O + chlorine atom, [Cl]", "enthalpy_of_homolysis_kcal_per_mol": 85.9}
{"bond": "C-C", "radicals_formed": "C#C[CH2] + O[CH]CCl", "enthalpy_of_homolysis_kcal_per_mol": 75.3}

## CCCCS

{"bond": "C-H", "radicals_formed": "[CH2]CCCS + hydrogen atom, [H]", "enthalpy_of_homolysis_kcal_per_mol": 101.4}
{"bond": "C-H", "radicals_formed": "C[CH]CCS + hydrogen atom, [H]", "enthalpy_of_homolysis_kcal_per_mol": 98.7}
{"bond": "C-H", "radicals_formed": "CC[CH]CS + hydrogen atom, [H]", "enthalpy_of_homolysis_kcal_per_mol": 97.7}
{"bond": "C-H", "radicals_formed": "CCC[CH]S + hydrogen atom, [H]", "enthalpy_of_homolysis_kcal_per_mol": 93.8}
{"bond": "C-C", "radicals_formed": "methyl radical, [CH3] + [CH2]CCS", "enthalpy_of_homolysis_kcal_per_mol": 89.3}
{"bond": "C-C", "radicals_formed": "ethyl radical, [CH2]C + [CH2]CS", "enthalpy_of_homolysis_kcal_per_mol": 87.8}
{"bond": "S-H", "radicals_formed": "CCCC[S] + hydrogen atom, [H]", "enthalpy_of_homolysis_kcal_per_mol": 86.8}
{"bond": "C-C", "radicals_formed": "[CH2]CC + [CH2]S", "enthalpy_of_homolysis_kcal_per_mol": 83.1}
{"bond": "C-S", "radicals_formed": "[CH2]CCC + sulfanyl radical, [SH]", "enthalpy_of_homolysis_kcal_per_mol": 74.6}

## C=CC([SiH3])OC#N

{"bond": "C-H", "radicals_formed": "[CH]=CC([SiH3])OC#N + hydrogen atom, [H]", "enthalpy_of_homolysis_kcal_per_mol": 111.9}
{"bond": "C-H", "radicals_formed": "C=[C]C([SiH3])OC#N + hydrogen atom, [H]", "enthalpy_of_homolysis_kcal_per_mol": 109.5}
{"bond": "C-O", "radicals_formed": "C=CC([O])[SiH3] + [C]#N", "enthalpy_of_homolysis_kcal_per_mol": 99.0}
{"bond": "C-C", "radicals_formed": "vinyl radical, [CH]=C + N#CO[CH][SiH3]", "enthalpy_of_homolysis_kcal_per_mol": 96.7}
{"bond": "Si-H", "radicals_formed": "C=CC([SiH2])OC#N + hydrogen atom, [H]", "enthalpy_of_homolysis_kcal_per_mol": 92.9}
{"bond": "C-H", "radicals_formed": "C=C[C]([SiH3])OC#N + hydrogen atom, [H]", "enthalpy_of_homolysis_kcal_per_mol": 81.3}
{"bond": "C-Si", "radicals_formed": "C=C[CH]OC#N + [SiH3]", "enthalpy_of_homolysis_kcal_per_mol": 68.1}
{"bond": "C-O", "radicals_formed": "C=C[CH][SiH3] + N#C[O]", "enthalpy_of_homolysis_kcal_per_mol": 46.9}